## Effects of one substituent, calculated (isolated molecules, 298.15 K, machine-learned potential, ±0.02 eV)

### Bond dissociation enthalpy

| substituent | molecule | product | bond dissociation enthalpy (eV) |
| --- | --- | --- | --- |
| amino | CN(CC#N)C(=O)CN | CN(CC#N)C(=O)[CH]N + [H] | 3.481 |
| dimethylamino | CN(C)CC(=O)N(C)CC#N | CN(C)[CH]C(=O)N(C)CC#N + [H] | 3.616 |
| acetamido | CC(=O)NCC(=O)N(C)CC#N | CC(=O)N[CH]C(=O)N(C)CC#N + [H] | 3.657 |
| mercapto | CN(CC#N)C(=O)CS | CN(CC#N)C(=O)[CH]S + [H] | 3.663 |
| hydroxy | CN(CC#N)C(=O)CO | CN(CC#N)C(=O)[CH]O + [H] | 3.675 |
| vinyl | C=CCC(=O)N(C)CC#N | C=C[CH]C(=O)N(C)CC#N + [H] | 3.716 |
| phenyl | CN(CC#N)C(=O)Cc1ccccc1 | CN(CC#N)C(=O)[CH]c1ccccc1 + [H] | 3.762 |
| methylthio | CSCC(=O)N(C)CC#N | CS[CH]C(=O)N(C)CC#N + [H] | 3.789 |
| ethynyl | C#CCC(=O)N(C)CC#N | C#C[CH]C(=O)N(C)CC#N + [H] | 3.805 |
| 4-cyanophenyl | CN(CC#N)C(=O)Cc1ccc(C#N)cc1 | CN(CC#N)C(=O)[CH]c1ccc(C#N)cc1 + [H] | 3.816 |
| methoxy | COCC(=O)N(C)CC#N | CO[CH]C(=O)N(C)CC#N + [H] | 3.905 |
| cyclopropyl | CN(CC#N)C(=O)CC1CC1 | CN(CC#N)C(=O)[CH]C1CC1 + [H] | 3.929 |
| formyl | CN(CC#N)C(=O)CC=O | CN(CC#N)C(=O)[CH]C=O + [H] | 3.981 |
| cyano | CN(CC#N)C(=O)CC#N | CN(CC#N)C(=O)[CH]C#N + [H] | 4.015 |
| carboxy | CN(CC#N)C(=O)CC(=O)O | CN(CC#N)C(=O)[CH]C(=O)O + [H] | 4.050 |
| chloro | CN(CC#N)C(=O)CCl | CN(CC#N)C(=O)[CH]Cl + [H] | 4.056 |
| acetoxy | CC(=O)OCC(=O)N(C)CC#N | CC(=O)O[CH]C(=O)N(C)CC#N + [H] | 4.057 |
| carbamoyl | CN(CC#N)C(=O)CC(N)=O | CN(CC#N)C(=O)[CH]C(N)=O + [H] | 4.063 |
| oxiranyl | CN(CC#N)C(=O)CC1CO1 | CN(CC#N)C(=O)[CH]C1CO1 + [H] | 4.070 |
| acetyl | CC(=O)CC(=O)N(C)CC#N | CC(=O)[CH]C(=O)N(C)CC#N + [H] | 4.089 |
| methyl | CCC(=O)N(C)CC#N | C[CH]C(=O)N(C)CC#N + [H] | 4.090 |
| benzyl | CN(CC#N)C(=O)CCc1ccccc1 | CN(CC#N)C(=O)[CH]Cc1ccccc1 + [H] | 4.101 |
| ethyl | CCCC(=O)N(C)CC#N | CC[CH]C(=O)N(C)CC#N + [H] | 4.106 |
| isopropyl | CC(C)CC(=O)N(C)CC#N | CC(C)[CH]C(=O)N(C)CC#N + [H] | 4.115 |
| fluoro | CN(CC#N)C(=O)CF | CN(CC#N)C(=O)[CH]F + [H] | 4.116 |
| tert-butyl | CN(CC#N)C(=O)CC(C)(C)C | CN(CC#N)C(=O)[CH]C(C)(C)C + [H] | 4.119 |
| bromo | CN(CC#N)C(=O)CBr | CN(CC#N)C(=O)[CH]Br + [H] | 4.127 |
| methoxycarbonyl | COC(=O)CC(=O)N(C)CC#N | COC(=O)[CH]C(=O)N(C)CC#N + [H] | 4.137 |
| hydroxymethyl | CN(CC#N)C(=O)CCO | CN(CC#N)C(=O)[CH]CO + [H] | 4.211 |
| aminomethyl | CN(CC#N)C(=O)CCN | CN(CC#N)C(=O)[CH]CN + [H] | 4.214 |
| H | CC(=O)N(C)CC#N | [CH2]C(=O)N(C)CC#N + [H] | 4.300 |
| nitro | CN(CC#N)C(=O)C[N+](=O)[O-] | CN(CC#N)C(=O)[CH][N+](=O)[O-] + [H] | 4.328 |
| trifluoromethyl | CN(CC#N)C(=O)CC(F)(F)F | CN(CC#N)C(=O)[CH]C(F)(F)F + [H] | 4.368 |
| methylsulfonyl | CN(CC#N)C(=O)CS(C)(=O)=O | CN(CC#N)C(=O)[CH]S(C)(=O)=O + [H] | 4.405 |

| substituent | molecule | product | bond dissociation enthalpy (eV) |
| --- | --- | --- | --- |
| vinyl | C=CC(C)(C)CC(=O)O | C=C[C](C)C + [CH2]C(=O)O | 2.955 |
| phenyl | CC(C)(CC(=O)O)c1ccccc1 | C[C](C)c1ccccc1 + [CH2]C(=O)O | 3.078 |
| ethynyl | C#CC(C)(C)CC(=O)O | C#C[C](C)C + [CH2]C(=O)O | 3.101 |
| formyl | CC(C)(C=O)CC(=O)O | C[C](C)C=O + [CH2]C(=O)O | 3.124 |
| cyano | CC(C)(C#N)CC(=O)O | C[C](C)C#N + [CH2]C(=O)O | 3.212 |
| acetyl | CC(=O)C(C)(C)CC(=O)O | C[C](C)C(C)=O + [CH2]C(=O)O | 3.246 |
| carboxy | CC(C)(CC(=O)O)C(=O)O | C[C](C)C(=O)O + [CH2]C(=O)O | 3.287 |
| methoxycarbonyl | COC(=O)C(C)(C)CC(=O)O | COC(=O)[C](C)C + [CH2]C(=O)O | 3.319 |
| carbamoyl | CC(C)(CC(=O)O)C(N)=O | C[C](C)C(N)=O + [CH2]C(=O)O | 3.350 |
| methylthio | CSC(C)(C)CC(=O)O | CS[C](C)C + [CH2]C(=O)O | 3.378 |
| nitro | CC(C)(CC(=O)O)[N+](=O)[O-] | C[C](C)[N+](=O)[O-] + [CH2]C(=O)O | 3.419 |
| dimethylamino | CN(C)C(C)(C)CC(=O)O | C[C](C)N(C)C + [CH2]C(=O)O | 3.440 |
| mercapto | CC(C)(S)CC(=O)O | C[C](C)S + [CH2]C(=O)O | 3.443 |
| tert-butyl | CC(C)(C)C(C)(C)CC(=O)O | C[C](C)C(C)(C)C + [CH2]C(=O)O | 3.463 |
| amino | CC(C)(N)CC(=O)O | C[C](C)N + [CH2]C(=O)O | 3.480 |
| cyclopropyl | CC(C)(CC(=O)O)C1CC1 | C[C](C)C1CC1 + [CH2]C(=O)O | 3.507 |
| isopropyl | CC(C)C(C)(C)CC(=O)O | C[C](C)C(C)C + [CH2]C(=O)O | 3.517 |
| methoxy | COC(C)(C)CC(=O)O | CO[C](C)C + [CH2]C(=O)O | 3.529 |
| acetamido | CC(=O)NC(C)(C)CC(=O)O | C[C](C)NC(C)=O + [CH2]C(=O)O | 3.546 |
| methylsulfonyl | CC(C)(CC(=O)O)S(C)(=O)=O | C[C](C)S(C)(=O)=O + [CH2]C(=O)O | 3.569 |
| chloro | CC(C)(Cl)CC(=O)O | C[C](C)Cl + [CH2]C(=O)O | 3.575 |
| ethyl | CCC(C)(C)CC(=O)O | CC[C](C)C + [CH2]C(=O)O | 3.578 |
| methyl | CC(C)(C)CC(=O)O | C[C](C)C + [CH2]C(=O)O | 3.592 |
| bromo | CC(C)(Br)CC(=O)O | C[C](C)Br + [CH2]C(=O)O | 3.605 |
| benzyl | CC(C)(CC(=O)O)Cc1ccccc1 | C[C](C)Cc1ccccc1 + [CH2]C(=O)O | 3.617 |
| trifluoromethyl | CC(C)(CC(=O)O)C(F)(F)F | C[C](C)C(F)(F)F + [CH2]C(=O)O | 3.626 |
| acetoxy | CC(=O)OC(C)(C)CC(=O)O | C[C](C)OC(C)=O + [CH2]C(=O)O | 3.645 |
| hydroxy | CC(C)(O)CC(=O)O | C[C](C)O + [CH2]C(=O)O | 3.649 |
| H | CC(C)CC(=O)O | C[CH]C + [CH2]C(=O)O | 3.674 |
| aminomethyl | CC(C)(CN)CC(=O)O | C[C](C)CN + [CH2]C(=O)O | 3.683 |
| hydroxymethyl | CC(C)(CO)CC(=O)O | C[C](C)CO + [CH2]C(=O)O | 3.710 |
| fluoro | CC(C)(F)CC(=O)O | C[C](C)F + [CH2]C(=O)O | 3.723 |

### Deprotonation enthalpy

| substituent | molecule | product | deprotonation enthalpy (eV) |
| --- | --- | --- | --- |
| formyl | CS(=O)(=O)COC(=S)CC=O | CS(=O)(=O)[CH-]OC(=S)CC=O | 15.158 |
| fluoro | CS(=O)(=O)COC(=S)CF | CS(=O)(=O)[CH-]OC(=S)CF | 15.176 |
| fluoromethyl | CS(=O)(=O)COC(=S)CCF | CS(=O)(=O)[CH-]OC(=S)CCF | 15.304 |
| 2-thienyl | CS(=O)(=O)COC(=S)Cc1cccs1 | CS(=O)(=O)[CH-]OC(=S)Cc1cccs1 | 15.339 |
| ethyl | CCCC(=S)OCS(C)(=O)=O | CCCC(=S)O[CH-]S(C)(=O)=O | 15.380 |
| H | CC(=S)OCS(C)(=O)=O | CC(=S)O[CH-]S(C)(=O)=O | 15.421 |